**Conformers of C[Si](C)(C)[C@H]1N[C@@H](O)N(C(N)=O)[C@@H]1Cl (calculated, gas phase, atoms numbered as in the SMILES, hydrogens last, machine-learned potential, ±0.004 eV)**

| conformer | shape | energy above the lowest (eV) |
| --- | --- | --- |
| 1 | C1-Si2-C5-N6 152°; N6-C7-O8-H27 177°; C7-N9-C10-N11 -175°; N9-C10-N11-H28 171°; hydrogen bond O8-H···O12 2.17 Å | 0.000 |
| 2 | C1-Si2-C5-N6 -47°; N6-C7-O8-H27 46°; C7-N9-C10-N11 14°; N9-C10-N11-H28 23°; hydrogen bond N11-H···O8 2.07 Å | 0.038 |
| 3 | C1-Si2-C5-N6 -55°; N6-C7-O8-H27 165°; C7-N9-C10-N11 177°; N9-C10-N11-H28 32°; hydrogen bond O8-H···O12 1.88 Å | 0.047 |